Geometry (calculated, isolated molecules, Å, at the energy minimum):

14
C4H8N2
C 0.11 -0.48 -0.53
H -2.16 0.80 0.18
N -1.53 2.06 1.73
C 1.30 -1.05 -0.78
C -1.30 1.05 0.78
N 1.53 -2.06 -1.73
H 0.75 0.75 1.14
H 2.43 -1.99 -2.17
H -0.75 -0.75 -1.14
C -0.11 0.48 0.53
H -0.80 2.14 2.42
H -2.43 1.99 2.17
H 0.80 -2.14 -2.42
H 2.16 -0.80 -0.18

Structure: N/C=C/C=C/N

14
C4H8N2
H 1.01 0.31 -2.43
H 1.56 0.67 1.74
C 0.56 0.38 -1.45
C -0.24 -0.33 1.55
N -0.80 0.67 -1.46
H -1.10 1.24 -2.22
H -1.73 -1.69 1.37
H 2.37 -0.04 -0.55
N -1.24 -0.99 0.84
H -0.97 -1.31 -0.08
H -1.18 0.96 -0.58
C 0.89 0.20 1.03
C 1.32 0.15 -0.36
H -0.44 -0.22 2.60

Structure: N/C=C\C=C/N

14
C4H8N2
N 2.57 0.01 -1.29
C -1.02 0.34 -0.23
H -2.15 -0.25 2.76
C 0.38 -0.03 -0.24
H 0.83 0.81 -2.11
H -1.42 0.83 -1.11
C 1.20 0.27 -1.26
H -0.60 -0.50 2.24
H -2.92 0.41 0.69
H 0.78 -0.58 0.60
H 2.93 -0.19 -2.21
N -1.58 -0.54 1.98
H 2.88 -0.69 -0.62
C -1.88 0.12 0.79

Structure: N/C=C\C=C\N

33
C15H18
C -2.79 -2.59 -0.19
C -1.86 0.16 -3.24
H -3.37 -2.41 0.72
C 2.37 1.91 2.34
H -1.31 0.77 -3.95
H 3.61 1.59 4.06
H -1.03 -1.52 0.77
H -0.75 -2.18 -0.85
H 0.55 3.01 0.87
C -3.30 -1.71 -1.36
H -2.71 -3.66 -0.36
H 1.43 2.63 -0.61
H -2.75 0.02 -0.17
H 2.18 -0.15 -0.34
C -2.28 -0.63 -0.92
C -1.50 -1.75 -0.18
C 3.44 -0.46 1.37
C -0.18 1.31 -0.18
C 3.85 0.02 2.61
C -1.57 0.20 -1.93
C 1.96 1.43 1.09
C 2.51 0.24 0.62
H -3.01 -2.15 -2.31
H -4.35 -1.44 -1.39
H 3.86 -1.38 0.99
H 0.07 1.61 -2.24
H -0.73 0.80 0.60
H 1.95 2.83 2.72
C -0.50 1.09 -1.46
H -2.64 -0.48 -3.63
C 3.31 1.21 3.09
C 0.94 2.19 0.27
H 4.57 -0.52 3.20

Structure: C=C(/C=C/Cc1ccccc1)C1CCC1

33
C15H18
H -0.48 2.92 -0.38
C 2.30 -2.99 1.48
C -0.23 0.67 1.86
H 0.53 1.50 -0.57
C 1.02 -2.19 1.15
H 2.78 -3.54 0.67
H 1.18 -1.31 3.12
H -3.56 2.49 -3.85
C -3.07 0.43 -3.54
C -1.50 -0.01 -1.77
H -2.40 -1.53 -2.98
C 1.53 -1.09 2.11
C -2.98 1.79 -3.27
H -2.02 1.45 1.15
C 1.21 0.34 1.79
H -3.73 0.07 -4.32
H 3.19 0.98 1.45
C 2.14 1.25 1.48
C 2.95 -1.66 1.92
H 0.05 -2.65 1.36
C -1.39 1.35 -1.50
H 3.46 -1.18 1.09
H 2.15 -3.65 2.33
H -2.07 3.31 -2.06
C -2.33 -0.47 -2.78
C -2.14 2.24 -2.26
H 1.88 2.28 1.29
H -0.92 -0.72 -1.18
H 3.61 -1.66 2.79
H 1.03 -1.84 0.12
C -0.49 1.83 -0.39
H -0.75 0.29 2.73
C -0.96 1.32 0.94

Structure: C=C(/C=C\Cc1ccccc1)C1CCC1

26
C12H13N
H 0.22 -1.63 -3.12
C 1.51 0.81 2.26
C 1.36 -2.18 1.60
H -1.53 0.20 0.94
C 0.85 -1.17 0.88
H -2.24 0.24 -1.52
C -0.98 1.88 2.15
H 1.58 -3.14 1.14
C 1.17 2.00 2.89
C 0.27 -0.36 -1.41
N -0.05 2.54 2.85
H 0.69 -2.35 -0.93
H 1.91 2.54 3.46
H -1.96 2.32 2.12
H 2.52 0.42 2.33
H -1.42 -0.15 -4.44
C 0.54 0.12 1.54
C 0.58 -1.34 -0.55
C -2.32 0.22 -2.60
H 0.17 0.65 -1.05
H -3.26 0.52 -3.03
C -1.30 -0.15 -3.37
H 0.82 -0.02 -3.43
H 1.55 -2.08 2.66
C -0.73 0.69 1.48
C 0.06 -0.57 -2.87

Structure: C=CC/C=C/C(=C)c1ccncc1